**Electron affinities of radicals (calculated, isolated molecules, 298.15 K, machine-learned potential, ±0.4 kcal/mol)**

| radical | anion | electron affinity (kcal/mol) |
| --- | --- | --- |
| CC(Br)C[CH]C#N | CC(Br)C[CH-]C#N | 44.8 |
| CC(Br)C[CH]C=O | CC(Br)C[CH-]C=O | 51.5 |